Conformers (calculated, gas phase, atoms numbered as in the SMILES, hydrogens last, ±0.1 kcal/mol)

N[C@H](CF)CCc1ccccc1

conformer: shape | relative energy (kcal/mol)
- 1: H13-N1-C2-C3 -61°; N1-C2-C3-F4 -61°; N1-C2-C5-C6 -61°; C2-C5-C6-C7 -62°; C5-C6-C7-C8 99° | 0.00
- 2: H13-N1-C2-C3 -59°; N1-C2-C3-F4 -65°; N1-C2-C5-C6 -178°; C2-C5-C6-C7 56°; C5-C6-C7-C8 -123° | 1.04
- 3: H13-N1-C2-C3 -59°; N1-C2-C3-F4 61°; N1-C2-C5-C6 -176°; C2-C5-C6-C7 173°; C5-C6-C7-C8 -95° | 1.10
- 4: H13-N1-C2-C3 -172°; N1-C2-C3-F4 61°; N1-C2-C5-C6 -156°; C2-C5-C6-C7 -64°; C5-C6-C7-C8 -68° | 1.26
- 5: H13-N1-C2-C3 62°; N1-C2-C3-F4 -65°; N1-C2-C5-C6 -73°; C2-C5-C6-C7 68°; C5-C6-C7-C8 64° | 1.61

NC(CF)CF

- 1: H7-N1-C2-C3 -177°; N1-C2-C3-F4 64°; N1-C2-C5-F6 58° | 0.00
- 2: H7-N1-C2-C3 174°; N1-C2-C3-F4 -179°; N1-C2-C5-F6 59° | 0.76
- 3: H7-N1-C2-C3 67°; N1-C2-C3-F4 68°; N1-C2-C5-F6 65° | 1.88
- 4: H7-N1-C2-C3 -50°; N1-C2-C3-F4 61°; N1-C2-C5-F6 68° | 2.55
- 5: H7-N1-C2-C3 61°; N1-C2-C3-F4 -172°; N1-C2-C5-F6 172° | 3.90

13
NC(CF)CF conformer 1, 0.00 kcal/mol
N -0.3321 1.4175 -0.5350
C -0.3980 -0.0027 -0.2318
C 0.6462 -0.7357 -1.0377
F 1.9142 -0.3077 -0.6500
C -0.2572 -0.3261 1.2438
F -1.2658 0.3274 1.9415
H -0.9907 1.9206 0.0447
H 0.5903 1.7705 -0.3114
H -1.3719 -0.3728 -0.5637
H 0.6003 -1.8118 -0.8737
H 0.5320 -0.5090 -2.0950
H 0.6970 0.0245 1.6341
H -0.3643 -1.3946 1.4342

13
NC(CF)CF conformer 2, 0.76 kcal/mol
N -1.5149 0.0081 -0.3731
C -0.1179 0.3759 -0.1930
C 0.1022 0.5987 1.2881
F 1.4188 0.9654 1.5274
C 0.8656 -0.6415 -0.7336
F 0.6376 -0.8090 -2.0935
H -1.7259 -0.0467 -1.3603
H -1.6853 -0.9158 0.0069
H 0.0473 1.3204 -0.7138
H -0.5497 1.3902 1.6485
H -0.0936 -0.3159 1.8519
H 0.7200 -1.6117 -0.2534
H 1.8957 -0.3180 -0.6019

13
NC(CF)CF conformer 3, 1.88 kcal/mol
N -0.3243 -0.0464 1.4687
C 0.3191 0.0645 0.1688
C 0.3053 -1.2655 -0.5520
F -0.9825 -1.6265 -0.9075
C -0.4076 1.1078 -0.6458
F -0.2551 2.3441 -0.0254
H 0.2196 -0.6292 2.0901
H -0.3867 0.8678 1.8964
H 1.3735 0.3705 0.2276
H 0.8959 -1.2086 -1.4669
H 0.7064 -2.0523 0.0869
H -1.4711 0.8871 -0.6910
H 0.0076 1.1865 -1.6499

13
NC(CF)CF conformer 4, 2.55 kcal/mol
N 0.4866 -0.1578 -1.4674
C 0.4128 -0.1641 -0.0155
C 0.1154 1.1924 0.5952
F -1.1261 1.6354 0.1476
C -0.6227 -1.1735 0.4382
F -0.1911 -2.4550 0.1588
H -0.3299 0.3008 -1.8518
H 1.2968 0.3553 -1.7857
H 1.3795 -0.4912 0.3753
H 0.0749 1.1506 1.6841
H 0.8560 1.9279 0.2835
H -1.5694 -1.0156 -0.0771
H -0.7826 -1.1053 1.5149

N[C@H](CO)CC(=O)O

- 1: H9-N1-C2-C3 -66°; N1-C2-C3-O4 -57°; C2-C3-O4-H14 43°; N1-C2-C5-C6 -65°; C2-C5-C6-O7 9°; hydrogen bond N1-H···O7 2.23 Å; hydrogen bond O4-H···N1 2.24 Å | 0.00
- 2: H9-N1-C2-C3 -71°; N1-C2-C3-O4 -58°; C2-C3-O4-H14 -179°; N1-C2-C5-C6 -64°; C2-C5-C6-O7 -140°; hydrogen bond O8-H···N1 1.79 Å | 1.25
- 3: H9-N1-C2-C3 170°; N1-C2-C3-O4 -57°; C2-C3-O4-H14 45°; N1-C2-C5-C6 -172°; C2-C5-C6-O7 9°; hydrogen bond O4-H···N1 2.25 Å | 1.49
- 4: H9-N1-C2-C3 -73°; N1-C2-C3-O4 -56°; C2-C3-O4-H14 -85°; N1-C2-C5-C6 -64°; C2-C5-C6-O7 -140°; hydrogen bond O8-H···N1 1.79 Å | 1.52
- 5: H9-N1-C2-C3 -169°; N1-C2-C3-O4 63°; C2-C3-O4-H14 -172°; N1-C2-C5-C6 -65°; C2-C5-C6-O7 -2° | 1.55

17
N[C@H](CO)CC(=O)O conformer 1, 0.00 kcal/mol
N -0.9693 -0.8119 -0.9761
C 0.1431 0.0941 -0.6846
C 1.4122 -0.5916 -1.1701
O 1.5762 -1.8539 -0.5594
C 0.2225 0.3427 0.8122
C -0.9653 1.0724 1.3675
O -1.9893 1.3187 0.7794
O -0.7703 1.4347 2.6490
H -1.0813 -0.8999 -1.9788
H -1.8292 -0.4105 -0.6238
H 0.0504 1.0590 -1.1975
H 2.2899 0.0049 -0.9244
H 1.3669 -0.6911 -2.2608
H 0.6996 -2.2558 -0.5696
H 0.3107 -0.6056 1.3444
H 1.1146 0.9191 1.0590
H -1.5812 1.8748 2.9336

17
N[C@H](CO)CC(=O)O conformer 2, 1.25 kcal/mol
N -1.0964 -0.8532 -0.5558
C -0.1554 -0.2908 0.4218
C -0.7959 0.7754 1.2935
O -1.2843 1.7867 0.4240
C 1.0594 0.2654 -0.3201
C 1.8828 -0.7745 -1.0611
O 3.0843 -0.7448 -1.0896
O 1.1883 -1.7195 -1.7043
H -1.7837 -1.4377 -0.0986
H -1.5977 -0.0918 -0.9997
H 0.1688 -1.1051 1.0734
H -0.0566 1.1785 1.9904
H -1.6146 0.3322 1.8682
H -1.6827 2.4828 0.9468
H 0.7191 1.0074 -1.0456
H 1.7323 0.7690 0.3697
H 0.2323 -1.5800 -1.5131

17
N[C@H](CO)CC(=O)O conformer 3, 1.49 kcal/mol
N 0.9400 -1.0581 1.4180
C 0.0733 -0.7128 0.2856
C 0.9340 -0.8032 -0.9688
O 2.0598 0.0454 -0.8763
C -0.4521 0.6963 0.5003
C -1.5076 1.0824 -0.4960
O -2.0375 0.3478 -1.2890
O -1.8279 2.3877 -0.3932
H 0.4806 -0.8697 2.2988
H 1.1522 -2.0477 1.4042
H -0.7761 -1.3919 0.1683
H 1.2438 -1.8454 -1.1087
H 0.3635 -0.5019 -1.8438
H 2.4132 -0.0946 0.0097
H -0.9022 0.7967 1.4911
H 0.3605 1.4202 0.4495
H -2.5175 2.5487 -1.0496

17
N[C@H](CO)CC(=O)O conformer 4, 1.52 kcal/mol
N -0.8129 -0.7932 -1.0107
C 0.1892 0.1637 -0.5229
C 1.6039 -0.3967 -0.6059
O 1.7179 -1.6263 0.0958
C -0.1637 0.5623 0.9092
C -1.4843 1.3015 1.0610
O -1.6173 2.2323 1.8094
O -2.4971 0.8348 0.3253
H -0.7725 -0.8704 -2.0184
H -0.5925 -1.7093 -0.6338
H 0.1388 1.0508 -1.1587
H 2.3250 0.3369 -0.2383
H 1.8457 -0.6187 -1.6447
H 1.8905 -1.4395 1.0196
H 0.6060 1.2042 1.3328
H -0.2253 -0.3401 1.5245
H -2.1514 0.1076 -0.2443

N[C@H](CO)CF

- 1: H7-N1-C2-C3 166°; N1-C2-C3-O4 -55°; C2-C3-O4-H12 42°; N1-C2-C5-F6 -61°; hydrogen bond O4-H···N1 2.23 Å | 0.00
- 2: H7-N1-C2-C3 -169°; N1-C2-C3-O4 56°; C2-C3-O4-H12 -39°; N1-C2-C5-F6 -59°; hydrogen bond O4-H···N1 2.21 Å | 0.72
- 3: H7-N1-C2-C3 74°; N1-C2-C3-O4 58°; C2-C3-O4-H12 -42°; N1-C2-C5-F6 -178°; hydrogen bond O4-H···N1 2.26 Å | 1.33
- 4: H7-N1-C2-C3 176°; N1-C2-C3-O4 -61°; C2-C3-O4-H12 178°; N1-C2-C5-F6 -175° | 2.03
- 5: H7-N1-C2-C3 -59°; N1-C2-C3-O4 63°; C2-C3-O4-H12 -171°; N1-C2-C5-F6 -63° | 2.05

14
N[C@H](CO)CF conformer 1, 0.00 kcal/mol
N -0.9997 0.9726 0.3976
C -0.2396 -0.2758 0.3490
C 1.2287 0.0641 0.5680
O 1.6735 1.0274 -0.3621
C -0.4377 -0.9078 -1.0069
F -1.7892 -1.1974 -1.1835
H -1.9336 0.8220 0.0394
H -1.0970 1.2908 1.3527
H -0.5515 -0.9998 1.1107
H 1.8516 -0.8215 0.4445
H 1.3586 0.4240 1.5947
H 0.9582 1.6726 -0.4176
H -0.1381 -0.2290 -1.8019
H 0.1157 -1.8423 -1.0845

14
N[C@H](CO)CF conformer 2, 0.72 kcal/mol
N 0.9544 0.4597 0.9922
C 0.3200 -0.1231 -0.1861
C -0.7217 0.8652 -0.6879
O -0.1372 2.1222 -0.9331
C -0.2965 -1.4824 0.0542
F 0.6831 -2.3655 0.4883
H 1.7693 -0.0770 1.2550
H 0.3189 0.4329 1.7816
H 1.0919 -0.2221 -0.9513
H -1.5267 0.9485 0.0550
H -1.1628 0.5196 -1.6219
H 0.4991 2.2483 -0.2191
H -0.7304 -1.8914 -0.8584
H -1.0614 -1.4349 0.8316

14
N[C@H](CO)CF conformer 3, 1.33 kcal/mol
N -1.2033 -0.0373 -0.8473
C -0.1617 0.3608 0.0970
C 1.1812 0.0166 -0.5238
O 1.3392 0.6579 -1.7685
C -0.3398 -0.2972 1.4502
F 0.6425 0.1306 2.3305
H -1.3061 -1.0450 -0.8669
H -2.1008 0.3577 -0.6053
H -0.2162 1.4442 0.2150
H 1.2504 -1.0750 -0.6323
H 1.9931 0.3421 0.1215
H 0.4888 0.5716 -2.2132
H -1.3088 -0.0439 1.8806
H -0.2584 -1.3832 1.3625

14
N[C@H](CO)CF conformer 4, 2.03 kcal/mol
N -0.2504 0.4629 -1.5454
C -0.3180 0.5294 -0.0926
C 1.0826 0.4053 0.4670
O 1.5910 -0.8589 0.0510
C -1.2370 -0.5310 0.4870
F -1.3513 -0.3639 1.8632
H -1.1732 0.4763 -1.9576
H 0.2036 -0.3977 -1.8239
H -0.7022 1.5100 0.1958
H 1.6934 1.2166 0.0672
H 1.0499 0.4716 1.5556
H 2.4884 -0.9487 0.3706
H -2.2366 -0.4442 0.0609
H -0.8401 -1.5278 0.3013

N[C@H](CS)CC1CC1

- 1: H9-N1-C2-C3 174°; N1-C2-C3-S4 61°; C2-C3-S4-H14 -78°; N1-C2-C5-C6 -64°; C2-C5-C6-C7 161° | 0.00
- 2: H9-N1-C2-C3 174°; N1-C2-C3-S4 -63°; C2-C3-S4-H14 48°; N1-C2-C5-C6 -64°; C2-C5-C6-C7 161° | 0.69
- 3: H9-N1-C2-C3 -177°; N1-C2-C3-S4 63°; C2-C3-S4-H14 66°; N1-C2-C5-C6 -175°; C2-C5-C6-C7 147° | 0.72
- 4: H9-N1-C2-C3 173°; N1-C2-C3-S4 60°; C2-C3-S4-H14 -78°; N1-C2-C5-C6 -177°; C2-C5-C6-C7 148° | 0.83
- 5: H9-N1-C2-C3 -66°; N1-C2-C3-S4 173°; C2-C3-S4-H14 -66°; N1-C2-C5-C6 -66°; C2-C5-C6-C7 160° | 1.10